**Computed reaction enthalpies from bond strengths (isolated molecules, 298.15 K, bond dissociation enthalpies in kcal/mol, machine-learned potential, ±0.6 kcal/mol)**

CN(C)c1cnc(S(C)(=O)=O)nc1 + ClCl (chlorine) → CN(CCl)c1cnc(S(C)(=O)=O)nc1 + Cl (hydrogen chloride); broken C-H in CN(C)c1cnc(S(C)(=O)=O)nc1 91.1, Cl-Cl in ClCl (chlorine) 57.8; formed C-Cl in CN(CCl)c1cnc(S(C)(=O)=O)nc1 77.4, H-Cl in Cl (hydrogen chloride) 103.0; ΔH 148.9 - 180.4 = -31.5 kcal/mol